Conformers (computed, gas phase, atoms numbered as in the SMILES, hydrogens last, ±0.004 eV):

**CC(=O)[C@@H]1CCC(=O)[C@H](O)C1**

conformer: shape, ΔE (eV)
- 1: C1-C2-C4-C5 -155°; C7-C9-O10-H21 3°; hydrogen bond O10-H···O8 2.02 Å, 0.000
- 2: C1-C2-C4-C5 -87°; C7-C9-O10-H21 2°; hydrogen bond O10-H···O8 2.03 Å, 0.024
- 3: C1-C2-C4-C5 83°; C7-C9-O10-H21 3°; hydrogen bond O10-H···O8 2.03 Å, 0.040
- 4: C1-C2-C4-C5 -169°; C7-C9-O10-H21 11°; hydrogen bond O10-H···O8 2.04 Å, 0.129
- 5: C1-C2-C4-C5 176°; C7-C9-O10-H21 62°, 0.148

**C[C@@H]1CC[C@@H](CN[C@@H]2CN2)CN[C@H]1C(=O)O**

- 1: C4-C5-C6-N7 -63°; C5-C6-N7-C8 -74°; C6-N7-C8-C9 166°; N12-C13-C14-O15 155°; C13-C14-O16-H37 7°; hydrogen bond O16-H···N12 1.90 Å, 0.000
- 2: C4-C5-C6-N7 59°; C5-C6-N7-C8 180°; C6-N7-C8-C9 146°; N12-C13-C14-O15 72°; C13-C14-O16-H37 177°, 0.091
- 3: C4-C5-C6-N7 -59°; C5-C6-N7-C8 -74°; C6-N7-C8-C9 167°; N12-C13-C14-O15 118°; C13-C14-O16-H37 178°, 0.108
- 4: C4-C5-C6-N7 82°; C5-C6-N7-C8 -76°; C6-N7-C8-C9 171°; N12-C13-C14-O15 -126°; C13-C14-O16-H37 -1°; hydrogen bond N10-H···N12 2.09 Å; hydrogen bond O16-H···N10 2.28 Å, 0.144
- 5: C4-C5-C6-N7 -58°; C5-C6-N7-C8 -177°; C6-N7-C8-C9 159°; N12-C13-C14-O15 -12°; C13-C14-O16-H37 178°, 0.161